Conformers of CC(C)/C=C/C=C/C=C/P(C)C (calculated, gas phase, atoms numbered as in the SMILES, hydrogens last, from a machine-learned potential, ±0.1 kcal/mol)

conformer,shape,relative energy (kcal/mol)
1,C1-C2-C4-C5 -118°; C4-C5-C6-C7 180°; C6-C7-C8-C9 180°; C8-C9-P10-C11 128°,0.00
2,C1-C2-C4-C5 -1°; C4-C5-C6-C7 -180°; C6-C7-C8-C9 -179°; C8-C9-P10-C11 131°,0.27
3,C1-C2-C4-C5 -122°; C4-C5-C6-C7 -180°; C6-C7-C8-C9 -180°; C8-C9-P10-C11 -49°,3.10
4,C1-C2-C4-C5 -116°; C4-C5-C6-C7 -25°; C6-C7-C8-C9 -179°; C8-C9-P10-C11 131°,3.13
5,C1-C2-C4-C5 122°; C4-C5-C6-C7 180°; C6-C7-C8-C9 1°; C8-C9-P10-C11 128°,3.52